# Bond dissociation enthalpies, computed (isolated molecules, 298.15 K, some bonds left out, machine-learned potential, ±2 kJ/mol)

## O=[N+]([O-])CC(O)O

{"bond": "C-N", "radicals_formed": "O=[N+][O-] + [CH2]C(O)O", "bond_dissociation_enthalpy_kj_per_mol": 260}
{"bond": "C-C", "radicals_formed": "[CH2][N+](=O)[O-] + O[CH]O", "bond_dissociation_enthalpy_kj_per_mol": 382}
{"bond": "C-H", "radicals_formed": "O=[N+]([O-])C[C](O)O + hydrogen atom, [H]", "bond_dissociation_enthalpy_kj_per_mol": 397}
{"bond": "C-O", "radicals_formed": "O=[N+]([O-])C[CH]O + hydroxyl radical, [OH]", "bond_dissociation_enthalpy_kj_per_mol": 408}
{"bond": "C-H", "radicals_formed": "O=[N+]([O-])[CH]C(O)O + hydrogen atom, [H]", "bond_dissociation_enthalpy_kj_per_mol": 424}
{"bond": "O-H", "radicals_formed": "[O]C(O)C[N+](=O)[O-] + hydrogen atom, [H]", "bond_dissociation_enthalpy_kj_per_mol": 457}

## CCC(CC(=O)Oc1ccccc1)C12CCCCC1CC2

{"bond": "C-O", "radicals_formed": "CCC(C[C]=O)C12CCCCC1CC2 + phenoxy radical, [O]c1ccccc1", "bond_dissociation_enthalpy_kj_per_mol": 321}
{"bond": "C-C", "radicals_formed": "CC[CH]C12CCCCC1CC2 + [CH2]C(=O)Oc1ccccc1", "bond_dissociation_enthalpy_kj_per_mol": 344}
{"bond": "C-C", "radicals_formed": "ethyl radical, [CH2]C + O=C(C[CH]C12CCCCC1CC2)Oc1ccccc1", "bond_dissociation_enthalpy_kj_per_mol": 356}
{"bond": "C-C", "radicals_formed": "CC[CH]CC(=O)Oc1ccccc1 + C1CCC2CC[C]2C1", "bond_dissociation_enthalpy_kj_per_mol": 363}
{"bond": "C-C", "radicals_formed": "methyl radical, [CH3] + [CH2]C(CC(=O)Oc1ccccc1)C12CCCCC1CC2", "bond_dissociation_enthalpy_kj_per_mol": 372}
{"bond": "C-H", "radicals_formed": "CCC([CH]C(=O)Oc1ccccc1)C12CCCCC1CC2 + hydrogen atom, [H]", "bond_dissociation_enthalpy_kj_per_mol": 393}
{"bond": "C-H", "radicals_formed": "CC[C](CC(=O)Oc1ccccc1)C12CCCCC1CC2 + hydrogen atom, [H]", "bond_dissociation_enthalpy_kj_per_mol": 400}
{"bond": "C-H", "radicals_formed": "CCC(CC(=O)Oc1ccccc1)C12[CH]CCCC1CC2 + hydrogen atom, [H]", "bond_dissociation_enthalpy_kj_per_mol": 401}
{"bond": "C-H", "radicals_formed": "CCC(CC(=O)Oc1ccccc1)C12CCC[CH]C1CC2 + hydrogen atom, [H]", "bond_dissociation_enthalpy_kj_per_mol": 407}
{"bond": "C-H", "radicals_formed": "CCC(CC(=O)Oc1ccccc1)C12CC[CH]CC1CC2 + hydrogen atom, [H]", "bond_dissociation_enthalpy_kj_per_mol": 407}
{"bond": "C-H", "radicals_formed": "CCC(CC(=O)Oc1ccccc1)C12CCCC[C]1CC2 + hydrogen atom, [H]", "bond_dissociation_enthalpy_kj_per_mol": 408}
{"bond": "C-H", "radicals_formed": "CCC(CC(=O)Oc1ccccc1)C12C[CH]CCC1CC2 + hydrogen atom, [H]", "bond_dissociation_enthalpy_kj_per_mol": 408}
{"bond": "C-H", "radicals_formed": "C[CH]C(CC(=O)Oc1ccccc1)C12CCCCC1CC2 + hydrogen atom, [H]", "bond_dissociation_enthalpy_kj_per_mol": 410}
{"bond": "C-H", "radicals_formed": "CCC(CC(=O)Oc1ccccc1)C12C[CH]C1CCCC2 + hydrogen atom, [H]", "bond_dissociation_enthalpy_kj_per_mol": 422}
{"bond": "C-O", "radicals_formed": "CCC(CC([O])=O)C12CCCCC1CC2 + phenyl radical, [c]1ccccc1", "bond_dissociation_enthalpy_kj_per_mol": 423}
{"bond": "C-H", "radicals_formed": "[CH2]CC(CC(=O)Oc1ccccc1)C12CCCCC1CC2 + hydrogen atom, [H]", "bond_dissociation_enthalpy_kj_per_mol": 426}
{"bond": "C-H", "radicals_formed": "CCC(CC(=O)Oc1ccccc1)C12[CH]CC1CCCC2 + hydrogen atom, [H]", "bond_dissociation_enthalpy_kj_per_mol": 427}
{"bond": "C-H", "radicals_formed": "CCC(CC(=O)Oc1c[c]ccc1)C12CCCCC1CC2 + hydrogen atom, [H]", "bond_dissociation_enthalpy_kj_per_mol": 475}
{"bond": "C-H", "radicals_formed": "CCC(CC(=O)Oc1cc[c]cc1)C12CCCCC1CC2 + hydrogen atom, [H]", "bond_dissociation_enthalpy_kj_per_mol": 477}
{"bond": "C-H", "radicals_formed": "CCC(CC(=O)Oc1[c]cccc1)C12CCCCC1CC2 + hydrogen atom, [H]", "bond_dissociation_enthalpy_kj_per_mol": 479}

## N#CCCC=CC(F)(F)F

{"bond": "C-C", "radicals_formed": "[CH2]C#N + [CH2]C=CC(F)(F)F", "bond_dissociation_enthalpy_kj_per_mol": 285}
{"bond": "C-H", "radicals_formed": "N#CC[CH]C=CC(F)(F)F + hydrogen atom, [H]", "bond_dissociation_enthalpy_kj_per_mol": 365}
{"bond": "C-H", "radicals_formed": "N#C[CH]CC=CC(F)(F)F + hydrogen atom, [H]", "bond_dissociation_enthalpy_kj_per_mol": 392}
{"bond": "C-C", "radicals_formed": "[CH2]CC#N + [CH]=CC(F)(F)F", "bond_dissociation_enthalpy_kj_per_mol": 432}
{"bond": "C-C", "radicals_formed": "[CH]=CCCC#N + F[C](F)F", "bond_dissociation_enthalpy_kj_per_mol": 454}
{"bond": "C-H", "radicals_formed": "N#CCC[C]=CC(F)(F)F + hydrogen atom, [H]", "bond_dissociation_enthalpy_kj_per_mol": 462}
{"bond": "C-H", "radicals_formed": "N#CCCC=[C]C(F)(F)F + hydrogen atom, [H]", "bond_dissociation_enthalpy_kj_per_mol": 474}
{"bond": "C-F", "radicals_formed": "N#CCCC=C[C](F)F + fluorine atom, [F]", "bond_dissociation_enthalpy_kj_per_mol": 485}
{"bond": "C-C", "radicals_formed": "[C]#N + [CH2]CC=CC(F)(F)F", "bond_dissociation_enthalpy_kj_per_mol": 502}

## CO[SiH2]C[SiH3]

{"bond": "C-Si", "radicals_formed": "[CH2][SiH2]OC + [SiH3]", "bond_dissociation_enthalpy_kj_per_mol": 371}
{"bond": "C-Si", "radicals_formed": "CO[SiH2] + [CH2][SiH3]", "bond_dissociation_enthalpy_kj_per_mol": 384}
{"bond": "Si-H", "radicals_formed": "CO[SiH2]C[SiH2] + hydrogen atom, [H]", "bond_dissociation_enthalpy_kj_per_mol": 385}
{"bond": "Si-H", "radicals_formed": "CO[SiH]C[SiH3] + hydrogen atom, [H]", "bond_dissociation_enthalpy_kj_per_mol": 389}
{"bond": "C-O", "radicals_formed": "methyl radical, [CH3] + [O][SiH2]C[SiH3]", "bond_dissociation_enthalpy_kj_per_mol": 394}
{"bond": "C-H", "radicals_formed": "[CH2]O[SiH2]C[SiH3] + hydrogen atom, [H]", "bond_dissociation_enthalpy_kj_per_mol": 405}
{"bond": "C-H", "radicals_formed": "CO[SiH2][CH][SiH3] + hydrogen atom, [H]", "bond_dissociation_enthalpy_kj_per_mol": 415}
{"bond": "O-Si", "radicals_formed": "methoxy radical, C[O] + [SiH2]C[SiH3]", "bond_dissociation_enthalpy_kj_per_mol": 480}